Calculated geometry and vibrations (isolated molecules, Å, at the energy minimum)

CC(C)c1cnc2c(NCNO)[nH]c(N)c2c1F, C11H16FN5O

Vibrational wavenumbers, cm⁻¹: 28, 38, 58, 71, 78, 103, 118, 145, 177, 209, 220, 230, 237, 244, 256, 283, 298, 316, 338, 377, 427, 437, 468, 486, 549, 568, 590, 605, 641, 656, 665, 682, 696, 739, 760, 788, 814, 865, 870, 932, 933, 941, 973, 974, 1012, 1062, 1070, 1125, 1142, 1150, 1198, 1204, 1221, 1229, 1244, 1282, 1311, 1324, 1350, 1357, 1368, 1374, 1398, 1403, 1404, 1425, 1438, 1467, 1489, 1493, 1499, 1510, 1513, 1518, 1532, 1559, 1576, 1616, 1670, 1690, 3033, 3035, 3068, 3069, 3106, 3113, 3118, 3120, 3126, 3155, 3401, 3522, 3528, 3594, 3646, 3846
Zero-point energy: 7.599 eV
Entropy at 298.15 K (vibrations below 60 cm^-1 counted as 60): 570.8 J/(mol K)
Rotational constants (GHz): 0.567, 0.291, 0.206

34
CC(C)c1cnc2c(NCNO)[nH]c(N)c2c1F C11H16FN5O
F 2.13 2.27 0.23
H -1.18 4.40 -2.20
C -1.17 3.51 -1.57
H -2.04 2.91 -1.83
C 1.98 -0.23 1.95
N 1.43 -1.41 2.35
N -0.88 -0.58 -0.19
C 1.15 1.36 0.08
C 0.30 -1.75 1.66
H -1.28 3.83 -0.53
H -1.60 0.61 -1.68
C 1.16 0.23 0.92
H 0.96 3.37 -1.52
H 0.06 -3.82 0.14
N -0.37 -2.94 1.97
H -0.93 -4.79 1.25
C -0.82 0.50 -0.93
H 0.27 3.17 -3.89
N 3.15 0.24 2.58
H 1.21 1.76 -3.39
C -0.76 -3.79 0.86
C 0.27 2.30 -3.24
H -1.17 -2.79 2.57
H -1.83 -2.43 -0.17
C 0.12 2.72 -1.78
N -1.95 -3.40 0.13
C 0.10 -0.72 0.74
H -3.66 -3.91 0.76
H -0.55 1.65 -3.54
H 3.90 0.38 1.91
H 1.83 -1.99 3.07
H 2.99 1.12 3.05
C 0.18 1.53 -0.85
O -3.00 -3.30 1.11

CCc1nc[nH]c1OC[C@H]1CCC[C@H](/C=N/c2csnn2)N1, C14H20N6OS

Vibrational wavenumbers, cm⁻¹: 23, 32, 51, 55, 60, 70, 75, 112, 118, 138, 171, 187, 200, 209, 246, 278, 282, 306, 338, 347, 372, 423, 452, 460, 481, 506, 533, 548, 564, 602, 618, 653, 663, 693, 712, 721, 747, 770, 778, 784, 796, 816, 823, 829, 869, 900, 902, 909, 941, 958, 986, 995, 1003, 1013, 1027, 1046, 1058, 1082, 1098, 1114, 1119, 1129, 1144, 1148, 1168, 1171, 1196, 1241, 1255, 1256, 1282, 1288, 1297, 1312, 1323, 1325, 1342, 1366, 1366, 1370, 1380, 1386, 1398, 1400, 1406, 1411, 1424, 1475, 1481, 1485, 1487, 1497, 1503, 1504, 1507, 1514, 1529, 1534, 1654, 1691, 2938, 3029, 3034, 3036, 3041, 3042, 3045, 3049, 3053, 3079, 3080, 3094, 3105, 3117, 3121, 3131, 3254, 3271, 3496, 3563
Zero-point energy: 9.416 eV
Entropy at 298.15 K (vibrations below 60 cm^-1 counted as 60): 620.8 J/(mol K)
Rotational constants (GHz): 0.354, 0.186, 0.138

42
CCc1nc[nH]c1OC[C@H]1CCC[C@H](/C=N/c2csnn2)N1 C14H20N6OS
C -0.60 -0.99 1.70
H -0.83 1.13 -3.72
N 3.09 1.09 0.92
H 0.44 1.74 3.06
O -0.37 -2.12 0.99
H 4.88 2.68 -1.40
H 0.85 1.93 0.14
C -0.15 1.39 -1.74
H -0.58 -3.06 -0.77
C -0.12 -1.00 -1.20
H -4.60 -1.69 3.73
S 5.35 2.04 0.93
H 0.77 -0.52 -4.49
C -1.73 -0.47 2.26
C 4.50 2.21 -0.51
H -3.57 -0.36 4.29
H 0.77 1.86 -3.62
C 1.06 1.68 -0.90
C -0.01 -1.38 -2.67
N -1.43 0.73 2.88
H 0.51 -2.34 -2.76
C -0.14 0.91 2.69
N 4.12 1.22 1.69
C 0.13 1.08 -3.21
N 0.42 -0.10 1.98
C 0.75 -0.30 -3.42
C -0.82 -2.07 -0.37
H -1.90 -1.92 -0.41
H -3.11 -1.99 1.74
N -0.87 0.26 -1.12
H -0.81 2.26 -1.67
C -3.59 -1.29 3.72
C -3.11 -1.05 2.30
H 1.38 -0.14 1.66
N 2.27 1.54 -1.30
H -2.94 -2.00 4.23
H -1.02 -1.50 -3.07
H 1.78 -0.28 -3.08
H -1.12 0.48 -0.17
H -3.80 -0.37 1.79
H 0.90 -0.91 -0.79
C 3.26 1.64 -0.33